**Computed reaction energies (gas phase, 298.15 K, ±0.03 eV)**

reaction	type	ΔH (eV)	Gibbs energy of reaction (eV)
CC(C)c1csc(C=O)n1 + chlorine, ClCl ⇌ CC(C)(Cl)c1csc(C=O)n1 + hydrogen chloride, Cl	chlorination of a saturated carbon	-1.369	-1.319
CC(C)c1csc(Cc2ccccc2)n1 + chlorine, ClCl ⇌ CC(C)c1csc(Cc2ccc(Cl)cc2)n1 + hydrogen chloride, Cl	chlorination of the aromatic ring	-1.279	-1.247